**Enthalpies of isomers (calculated, isolated molecules, 298.15 K, ±0.012 eV)**

**C11H18**

isomer,ΔH relative to the lowest isomer listed (eV)
C#C[C@H]1CC[C@@H](C(C)C)CC1,0.011
C#C[C@H]1CC[C@H](C(C)C)CC1,0.000

**C16H20N2O3S2**

isomer,ΔH relative to the lowest isomer listed (eV)
C#Cc1sc(S(=O)(=O)[C@@H]2C[C@H]3CCNCCC[C@@H]32)nc1/C=C/O,0.380
C#Cc1sc(S(=O)(=O)[C@@H]2C[C@@H]3CCNCCC[C@H]32)nc1/C=C/O,0.289
C#Cc1sc(S(=O)(=O)[C@@H]2C[C@@H]3CCNCCC[C@@H]32)nc1/C=C\O,0.129
C#Cc1sc(S(=O)(=O)[C@@H]2C[C@@H]3CCNCCC[C@H]32)nc1/C=C\O,0.000